## Isomers, computed (isolated molecules, 298.15 K)

### C11H13NO2 (±0.6 kcal/mol)

isomer	ΔH relative to the lowest isomer listed (kcal/mol)
Cc1ccc(C(O)(O)CCC#N)cc1	0.0
C#CCC(O)(O)Cc1ccc(N)cc1	33.0

### C9H11NO5 (±0.7 kcal/mol)

isomer	ΔH relative to the lowest isomer listed (kcal/mol)
COC(=O)c1occ2c1COC[C@@H]2NO	0.0
O=[N+]([O-])C[C@@H](O)[C@@H](O)Oc1ccccc1	8.5
C[C@@H](Cc1ccco1)OC(=O)C[N+](=O)[O-]	12.8
O=[N+]([O-])COCOCOc1ccccc1	27.9

### C10H12BNO3 (±0.2 kcal/mol)

isomer	ΔH relative to the lowest isomer listed (kcal/mol)
C=C(CO/C=C\B(O)O)c1ccncc1	0.0
C=C(CO/C=C/B(O)O)c1ccncc1	0.9

### C14H16N4O4 (±0.3 kcal/mol)

isomer	ΔH relative to the lowest isomer listed (kcal/mol)
CN(C)[C@@H](O)c1cnnc([C@H](O)c2ccnc(C(=O)O)c2)c1	0.0
CN(C)[C@@H](O)c1cnnc([C@@H](O)c2ccnc(C(=O)O)c2)c1	0.2

### C15H25N3 (±0.3 kcal/mol)

isomer	ΔH relative to the lowest isomer listed (kcal/mol)
C#C[C@@]1(NC)C[C@H]2[C@@H]3CCCC[C@@H]3CN[C@]21CN	0.0
C#C[C@@]1(NC)C[C@H]2[C@@H]3CCCC[C@H]3CN[C@@]21CN	10.6
C#C[C@@]1(NC)C[C@H]2[C@@H]3CCCC[C@@H]3CN[C@@]21CN	11.6
C#C[C@@]1(NC)C[C@@H]2[C@@H]3CCCC[C@H]3CN[C@]21CN	18.6

### C5H12N2S (±0.18 kcal/mol)

isomer	ΔH relative to the lowest isomer listed (kcal/mol)
CS[C@@H]1N[C@H]1N(C)C	0.0
CS[C@@H]1N[C@@H]1N(C)C	1.0

### C6H12N2S (±0.19 kcal/mol)

isomer	ΔH relative to the lowest isomer listed (kcal/mol)
C1C[C@@H]2SCN[C@@H]2CN1	0.0
C1C[C@@H]2SCN[C@H]2CN1	5.1

### C6H14N2O2S (±0.5 kcal/mol)

isomer	ΔH relative to the lowest isomer listed (kcal/mol)
CN(CCN)C(=O)C[S@@](C)=O	0.0
CN(C)CNC(=O)C[S@@](C)=O	1.2
CN(/C=C/S(C)(=O)=O)CCN	12.5
CN(/C=C/CN)CS(C)(=O)=O	16.8
CN(C)C/N=C/CS(C)(=O)=O	17.0
CO/C(CCN)=N/C[S@@](C)=O	18.2